# Vibrations of CP(C)N1C[C@H](/C=N/O)S[C@H]1C(F)(F)F, C7H12F3N2OPS, calculated (gas phase, harmonic)

Frequencies (harmonic, cm-1): 33, 45, 58, 65, 72, 129, 138, 170, 185, 193, 222, 230, 241, 268, 286, 330, 354, 373, 402, 412, 423, 475, 528, 540, 556, 611, 684, 693, 714, 753, 803, 825, 835, 861, 880, 913, 934, 949, 965, 988, 1014, 1053, 1149, 1158, 1195, 1197, 1207, 1243, 1270, 1305, 1311, 1320, 1324, 1335, 1371, 1404, 1446, 1456, 1463, 1475, 1477, 1509, 1696, 3027, 3029, 3067, 3098, 3107, 3108, 3114, 3122, 3131, 3138, 3139, 3842
Zero-point energy: 523 kJ/mol
Entropy at 298.15 K (vibrations below 60 cm^-1 counted as 60): 548.6 J/(mol K)
Rotational constants (GHz): 0.654, 0.356, 0.269